Calculated tautomers (gas phase, 298.15 K, ±0.03 eV):

tautomer A	tautomer B	ΔH (A to B) (eV)	ΔG (A to B) (eV)
C=C(O)Oc1cccc(C(=O)NCC#N)c1	CC(=O)Oc1cccc(C(=O)NCC#N)c1	-1.088	-1.106
C=C(O)Oc1cccc(C(O)=NCC#N)c1	CC(=O)Oc1cccc(C(=O)NCC#N)c1	-1.645	-1.686
CC(=O)Oc1cccc(C(O)=NCC#N)c1	CC(=O)Oc1cccc(C(=O)NCC#N)c1	-0.566	-0.569
COC1C=C(O)N(C(=N)O)C1	COC1CC(=O)N(C(N)=O)C1	-1.704	-1.711
COC1CC(=O)N(C(=N)O)C1	COC1CC(=O)N(C(N)=O)C1	-0.683	-0.734
COC1C=C(O)N(C(N)=O)C1	COC1CC(=O)N(C(N)=O)C1	-0.951	-0.963
C#CCCC=C=CC(=N)O	C#CCCC=C=CC(N)=O	-0.537	-0.547
CC(O)=CC1COC(=O)C1c1cccs1	CC(=O)CC1COC(=O)C1c1cccs1	-0.414	-0.435
CC(=O)CC1COC(O)=C1c1cccs1	CC(=O)CC1COC(=O)C1c1cccs1	-0.768	-0.742
CC(O)=CC1COC(O)=C1c1cccs1	CC(=O)CC1COC(=O)C1c1cccs1	-1.255	-1.264
C=C(O)CC1COC(O)=C1c1cccs1	CC(=O)CC1COC(=O)C1c1cccs1	-1.334	-1.340
CSC(NCN)=C(O)O	CSC(NCN)C(=O)O	-0.725	-0.720